Calculated conformers (gas phase, atoms numbered as in the SMILES, hydrogens last, ±0.4 kJ/mol):

C[C@H]1CCN(C#CN2COC[C@H]3OC[C@@H]32)[C@@]1(Cl)C(=O)O

conformer: shape | energy above the lowest (kJ/mol)
1: N5-C16-C18-O19 4°; C16-C18-O20-H37 -179° | 0.00
2: N5-C16-C18-O19 32°; C16-C18-O20-H37 14° | 4.67
3: N5-C16-C18-O19 -167°; C16-C18-O20-H37 -6°; hydrogen bond O20-H···N5 2.09 Å | 7.56
4: N5-C16-C18-O19 3°; C16-C18-O20-H37 -179° | 9.98
5: N5-C16-C18-O19 -168°; C16-C18-O20-H37 -7°; hydrogen bond O20-H···N5 2.09 Å | 14.20

C#CC[C@]1(S(N)(=O)=O)CNN(C(F)(F)F)[C@]1(C)C=C

1: C2-C3-C4-S5 89°; C3-C4-S5-N6 -49°; C4-S5-N6-H23 -119°; N10-N11-C12-F13 -62°; N11-C16-C18-C19 2° | 0.00
2: C2-C3-C4-S5 173°; C3-C4-S5-N6 -53°; C4-S5-N6-H23 112°; N10-N11-C12-F13 -59°; N11-C16-C18-C19 0° | 4.73
3: C2-C3-C4-S5 86°; C3-C4-S5-N6 -164°; C4-S5-N6-H23 -112°; N10-N11-C12-F13 59°; N11-C16-C18-C19 2° | 5.12
4: C2-C3-C4-S5 -52°; C3-C4-S5-N6 79°; C4-S5-N6-H23 145°; N10-N11-C12-F13 -180°; N11-C16-C18-C19 -1° | 7.14
5: C2-C3-C4-S5 87°; C3-C4-S5-N6 -51°; C4-S5-N6-H23 110°; N10-N11-C12-F13 -61°; N11-C16-C18-C19 160° | 8.59

CO/N=C/C=C\Cl

1: C1-O2-N3-C4 -180°; N3-C4-C5-C6 180° | 0.00
2: C1-O2-N3-C4 -179°; N3-C4-C5-C6 0° | 19.18

CO/N=C\C=C/Cl

1: C1-O2-N3-C4 -180°; N3-C4-C5-C6 180° | 0.00
2: C1-O2-N3-C4 176°; N3-C4-C5-C6 -57° | 22.23

c1ccc(COc2ncnc3cnccc23)nc1

1: C3-C4-C5-O6 9°; C4-C5-O6-C7 79°; C5-O6-C7-N8 1° | 0.00
2: C3-C4-C5-O6 6°; C4-C5-O6-C7 82°; C5-O6-C7-N8 2° | 0.09
3: C3-C4-C5-O6 98°; C4-C5-O6-C7 -86°; C5-O6-C7-N8 -3° | 2.11
4: C3-C4-C5-O6 -92°; C4-C5-O6-C7 90°; C5-O6-C7-N8 2° | 2.44

OB(O)/C=C/C=C/C=C/CF

1: H12-O1-B2-O3 -1°; O1-B2-O3-H13 180°; O1-B2-C4-C5 -2°; C4-C5-C6-C7 180°; C6-C7-C8-C9 -180° | 0.00
2: H12-O1-B2-O3 179°; O1-B2-O3-H13 0°; O1-B2-C4-C5 -2°; C4-C5-C6-C7 179°; C6-C7-C8-C9 179° | 2.12
3: H12-O1-B2-O3 0°; O1-B2-O3-H13 0°; O1-B2-C4-C5 0°; C4-C5-C6-C7 179°; C6-C7-C8-C9 -180° | 10.12